## Bond lengths and angles (computed, isolated molecules, atoms numbered as in the SMILES, hydrogens last)

### C#CCCCc1ccncc1

bond	length (Å)
C1#C2	1.206
C2-C3	1.462
C3-C4	1.531
C4-C5	1.531
C5-C6	1.502
C6:C7	1.393
C7:C8	1.388
C8:N9	1.336
N9:C10	1.335
C10:C11	1.390
C11:C6	1.392
C1-H12	1.062
C3-H13	1.091
C3-H14	1.090
C4-H15	1.091
C4-H16	1.092
C5-H17	1.091
C5-H18	1.090
C7-H19	1.082
C8-H20	1.083
C10-H21	1.083
C11-H22	1.082

angle	value (degrees)
C1-C2-C3	178.5
C2-C3-C4	112.5
C3-C4-C5	113.3
C4-C5-C6	112.3
C5-C6-C7	121.3
C5-C6-C11	121.7
C7-C6-C11	117.0
C6-C7-C8	119.4
C7-C8-N9	123.8
C8-N9-C10	116.5
N9-C10-C11	123.9
C10-C11-C6	119.4

### C#CCCc1ccco1

bond	length (Å)
C1#C2	1.205
C2-C3	1.461
C3-C4	1.536
C4-C5	1.483
C5:C6	1.357
C6:C7	1.434
C7:C8	1.353
C8:O9	1.362
O9:C5	1.365
C1-H10	1.061
C3-H11	1.091
C3-H12	1.090
C4-H13	1.091
C4-H14	1.089
C6-H15	1.076
C7-H16	1.075
C8-H17	1.074

angle	value (degrees)
C1-C2-C3	178.3
C2-C3-C4	111.8
C3-C4-C5	112.0
C4-C5-C6	133.7
C4-C5-O9	116.3
C6-C5-O9	109.9
C5-C6-C7	106.5
C6-C7-C8	106.0
C7-C8-O9	110.6
C8-O9-C5	107.0

### C(C[C@H]1CO1)[C@H]1CO1

bond	length (Å)
C1-C2	1.525
C2-C3	1.498
C3-C4	1.460
C4-O5	1.431
C1-C6	1.498
C6-C7	1.460
C7-O8	1.431
O5-C3	1.431
O8-C6	1.431
C1-H9	1.094
C1-H10	1.091
C2-H11	1.091
C2-H12	1.094
C3-H13	1.086
C4-H14	1.083
C4-H15	1.082
C6-H16	1.086
C7-H17	1.083
C7-H18	1.082

angle	value (degrees)
C2-C1-C6	111.4
C1-C2-C3	111.7
C2-C3-C4	121.9
C2-C3-O5	115.6
C4-C3-O5	59.3
C3-C4-O5	59.3
C4-O5-C3	61.4
C1-C6-C7	122.1
C1-C6-O8	115.5
C7-C6-O8	59.3
C6-C7-O8	59.3
C7-O8-C6	61.3

### C1CC1CC[C@H]1CO1

bond	length (Å)
C1-C2	1.504
C2-C3	1.504
C3-C4	1.506
C4-C5	1.528
C5-C6	1.500
C6-C7	1.460
C7-O8	1.432
C3-C1	1.501
O8-C6	1.433
C1-H9	1.080
C1-H10	1.079
C2-H11	1.080
C2-H12	1.081
C3-H13	1.083
C4-H14	1.092
C4-H15	1.093
C5-H16	1.093
C5-H17	1.091
C6-H18	1.084
C7-H19	1.083
C7-H20	1.082

angle	value (degrees)
C2-C1-C3	60.0
C1-C2-C3	59.9
C2-C3-C4	119.3
C2-C3-C1	60.1
C4-C3-C1	119.2
C3-C4-C5	113.5
C4-C5-C6	112.4
C5-C6-C7	122.0
C5-C6-O8	115.4
C7-C6-O8	59.3
C6-C7-O8	59.4
C7-O8-C6	61.3